## Computed tautomers (gas phase, 298.15 K, machine-learned potential, ±0.7 kcal/mol)

tautomer A: tautomer B, ΔH (A to B) (kcal/mol), ΔG (A to B) (kcal/mol)
- CS(=O)(=O)C(NC(=O)c1ccccc1)=C(O)O: CS(=O)(=O)C(NC(=O)c1ccccc1)C(=O)O, -10.4, -11.0
- CS(=O)(=O)C(N=C(O)c1ccccc1)C(=O)O: CS(=O)(=O)C(NC(=O)c1ccccc1)C(=O)O, -10.2, -10.4
- CS(=O)(=O)C(N=C(O)c1ccccc1)=C(O)O: CS(=O)(=O)C(NC(=O)c1ccccc1)C(=O)O, -20.4, -21.1
- CS(=O)(=O)C(N=C(O)c1ccccc1)C(F)(F)F: CS(=O)(=O)C(NC(=O)c1ccccc1)C(F)(F)F, -7.9, -8.6